Deprotonation enthalpies (calculated, isolated molecules, 298.15 K, machine-learned potential, ±0.5 kcal/mol)

C=CC(O)C(=O)OC[N+](=O)[O-]:

| ion formed | atom | deprotonation enthalpy (kcal/mol) |
| --- | --- | --- |
| C=C[C-](O)C(=O)OC[N+](=O)[O-] | C | 339.8 |
| C=CC(O)C(=O)O[CH-][N+](=O)[O-] | C | 347.7 |
| C=CC([O-])C(=O)OC[N+](=O)[O-] | O | 357.6 |

C=CCOC(=O)C(O)Br:

| ion formed | atom | deprotonation enthalpy (kcal/mol) |
| --- | --- | --- |
| C=CCOC(=O)[C-](O)Br | C | 365.2 |

C=CCOC(=O)C(O)C#N:

| ion formed | atom | deprotonation enthalpy (kcal/mol) |
| --- | --- | --- |
| C=CCOC(=O)[C-](O)C#N | C | 342.6 |
| C=CCOC(=O)C([O-])C#N | O | 349.6 |

C=CCOC(=O)C(O)C(C)=O:

| ion formed | atom | deprotonation enthalpy (kcal/mol) |
| --- | --- | --- |
| C=CCOC(=O)[C-](O)C(C)=O | C | 339.0 |
| C=CCOC(=O)C(O)C([CH2-])=O | C | 350.7 |

C=CCOC(=O)C(O)C(C)C:

| ion formed | atom | deprotonation enthalpy (kcal/mol) |
| --- | --- | --- |
| C=CCOC(=O)C([O-])C(C)C | O | 367.3 |
| C=CCOC(=O)[C-](O)C(C)C | C | 368.8 |

C=CCOC(=O)C(O)C(N)=O:

| ion formed | atom | deprotonation enthalpy (kcal/mol) |
| --- | --- | --- |
| C=CCOC(=O)[C-](O)C(N)=O | C | 344.4 |
| C=CCOC(=O)C(O)C([NH-])=O | N | 347.2 |
| C=CCOC(=O)C([O-])C(N)=O | O | 353.5 |